Computed proton affinities (gas phase, 298.15 K, from a machine-learned potential, ±0.4 kcal/mol)

OOCC1CC1

ion formed: atom; proton affinity (kcal/mol)
O[OH+]CC1CC1: O; 184.3
[OH2+]OCC1CC1: O; 179.0

OOCC1CCC1

O[OH+]CC1CCC1: O; 183.2
[OH2+]OCC1CCC1: O; 176.4

OOCCc1ccccc1

O[OH+]CCc1ccccc1: O; 189.2
[OH2+]OCCc1ccccc1: O; 186.6

OOCCl

O[OH+]CCl: O; 163.1
[OH2+]OCCl: O; 162.7

OOCF

[OH2+]OCF: O; 160.2
O[OH+]CF: O; 159.5

OOCOC(F)(F)F

O[OH+]COC(F)(F)F: O; 164.6
[OH2+]OCOC(F)(F)F: O; 162.8

OOCOc1ccccc1

OOC[OH+]c1ccccc1: O; 187.9

C=CCOOC

C=CC[OH+]OC: O; 186.4
C=CCO[OH+]C: O; 186.1